## Geometry and vibrations, calculated (isolated molecules, Å, at the energy minimum)

### CS[C@@H]1CCC[C@H](CC[C@@H]2CS2)O1, C10H18OS2

Frequencies (harmonic, cm-1): 39, 47, 53, 75, 122, 126, 140, 159, 194, 238, 272, 304, 321, 352, 380, 442, 477, 486, 520, 547, 618, 675, 740, 798, 816, 845, 871, 885, 917, 926, 939, 966, 972, 978, 996, 1014, 1058, 1063, 1067, 1081, 1113, 1130, 1143, 1164, 1178, 1184, 1225, 1246, 1268, 1287, 1299, 1332, 1335, 1344, 1355, 1377, 1384, 1384, 1404, 1420, 1430, 1470, 1473, 1477, 1481, 1485, 1487, 1488, 1502, 2969, 2975, 3020, 3025, 3028, 3032, 3042, 3051, 3076, 3081, 3086, 3093, 3101, 3129, 3139, 3142, 3155, 3224
Zero-point energy: 168.3 kcal/mol
Entropy at 298.15 K (vibrations below 60 cm^-1 counted as 60): 505.8 J/(mol K)
Rotational constants (GHz): 0.790, 0.449, 0.336

31
CS[C@@H]1CCC[C@H](CC[C@@H]2CS2)O1
C 0.3735 3.0051 0.2741
H -1.3502 2.2940 1.3653
H -2.3098 0.0177 1.1875
C -0.9093 -3.1145 -2.0443
C -1.4651 -1.8067 -1.6338
S 0.2617 -1.7417 -2.2160
H 0.7050 3.0424 -0.7675
H -2.7378 0.3547 -0.4842
H 1.8408 0.7428 -0.3104
C 2.7102 -1.6016 0.9724
H 1.7131 -2.0302 1.0121
C -0.9406 2.2359 0.3532
C -1.9605 -0.0706 0.1567
C -1.7624 -1.5449 -0.1809
H -0.6710 -3.8170 -1.2569
C 1.5252 0.8469 0.7371
H -0.3314 0.7057 -1.0168
O 0.2651 0.2172 0.8907
H -0.9576 -1.9576 0.4286
H -2.6786 -2.0878 0.0706
S 2.7263 0.0115 1.7734
H -1.2419 -3.5516 -2.9745
H -1.6782 2.6598 -0.3310
C -0.7107 0.7727 0.0127
H -2.1511 -1.3474 -2.3369
H 1.1941 2.3833 2.1756
H 2.4190 2.7852 0.9676
H 0.2386 4.0358 0.6024
C 1.4457 2.3170 1.1148
H 3.0338 -1.5225 -0.0628
H 3.4041 -2.2335 1.5211

### NC(=O)[C@@H]1CC[C@@H]2NCCC[C@@H]21, C9H16N2O

Frequencies (harmonic, cm-1): 71, 88, 146, 180, 234, 298, 310, 337, 363, 388, 450, 496, 544, 570, 598, 659, 682, 710, 746, 807, 822, 838, 861, 889, 894, 924, 951, 990, 1004, 1033, 1047, 1077, 1090, 1107, 1139, 1148, 1165, 1197, 1210, 1230, 1247, 1272, 1293, 1316, 1322, 1339, 1345, 1358, 1364, 1376, 1384, 1388, 1403, 1420, 1473, 1488, 1496, 1501, 1512, 1518, 1641, 1751, 2949, 2961, 3022, 3037, 3049, 3059, 3078, 3081, 3086, 3090, 3096, 3119, 3129, 3483, 3509, 3660
Zero-point energy: 158.6 kcal/mol
Entropy at 298.15 K (vibrations below 60 cm^-1 counted as 60): 414.4 J/(mol K)
Rotational constants (GHz): 1.201, 1.031, 0.780

28
NC(=O)[C@@H]1CC[C@@H]2NCCC[C@@H]21
H 1.5499 -0.5263 1.5864
H -2.4824 -0.7623 0.1011
C -2.2032 0.1848 -0.3530
H 0.3006 -1.9862 -1.4860
H -3.1195 0.7616 -0.4641
N -0.9188 -1.0845 1.9259
O -0.6962 0.9592 2.8789
C 0.0728 1.1264 -0.3627
H -1.5524 1.9185 0.8176
C 1.8440 -1.1608 -0.4396
N 0.4274 -1.2442 -0.8086
H -1.7585 0.7621 -2.4050
H -0.6617 -1.5528 1.0660
C -0.8995 0.2807 1.8863
H 2.1261 1.6823 -0.4179
C 1.4481 1.2117 0.2992
H -0.0944 2.0646 -0.8980
H 2.4589 -0.8615 -1.3017
H 0.5712 0.2637 -2.2937
C -1.1825 0.9335 0.5408
C -0.0262 0.0136 -1.4052
H 3.0889 -0.0445 0.9037
C 2.0260 -0.1506 0.6830
C -1.5144 -0.0422 -1.7097
H -0.5781 -1.4806 2.7853
H 2.1788 -2.1479 -0.1218
H -1.8087 -0.9814 -2.1798
H 1.4038 1.8628 1.1729